Computed geometry of CC(=O)O[C@H](C#N)C[S@@](C)=O, C6H9NO3S (gas phase, Å, at the energy minimum):

Rotational constants (GHz): 1.368, 0.625, 0.493

20
C6H9NO3S
C 2.15 2.53 -0.85
C 0.72 2.18 -0.60
O -0.25 2.80 -0.96
O 0.62 1.02 0.11
C -0.72 0.60 0.37
C -1.32 1.39 1.45
N -1.79 1.97 2.34
C -0.65 -0.87 0.77
S -0.03 -1.82 -0.64
C -0.52 -3.42 0.01
O -0.95 -1.50 -1.76
H 2.65 2.68 0.10
H 2.64 1.71 -1.36
H 2.20 3.43 -1.45
H -1.32 0.71 -0.53
H -1.65 -1.22 1.01
H 0.01 -1.01 1.62
H -1.59 -3.42 0.15
H -0.23 -4.16 -0.73
H 0.01 -3.60 0.95